# Calculated conformers (gas phase, atoms numbered as in the SMILES, hydrogens last, ±0.004 eV)

## OCC[C@H]1CC[C@H]2CCC[C@@H]12

conformer: shape | relative energy (eV)
1: H12-O1-C2-C3 -180°; O1-C2-C3-C4 -61°; C2-C3-C4-C5 178° | 0.000
2: H12-O1-C2-C3 62°; O1-C2-C3-C4 60°; C2-C3-C4-C5 66° | 0.016
3: H12-O1-C2-C3 -58°; O1-C2-C3-C4 -180°; C2-C3-C4-C5 66° | 0.021
4: H12-O1-C2-C3 180°; O1-C2-C3-C4 178°; C2-C3-C4-C5 67° | 0.024
5: H12-O1-C2-C3 64°; O1-C2-C3-C4 65°; C2-C3-C4-C5 165° | 0.038

## OCC[C@H]1CC[C@@H]2CCC[C@H]12

1: H12-O1-C2-C3 69°; O1-C2-C3-C4 -60°; C2-C3-C4-C5 -177° | 0.000
2: H12-O1-C2-C3 -179°; O1-C2-C3-C4 -60°; C2-C3-C4-C5 -179° | 0.006
3: H12-O1-C2-C3 179°; O1-C2-C3-C4 59°; C2-C3-C4-C5 65° | 0.009
4: H12-O1-C2-C3 -60°; O1-C2-C3-C4 -179°; C2-C3-C4-C5 169° | 0.017
5: H12-O1-C2-C3 -178°; O1-C2-C3-C4 -177°; C2-C3-C4-C5 178° | 0.023